Computed reaction thermochemistry (gas phase, 298.15 K, ±0.6 kcal/mol)

reaction	type	ΔH (kcal/mol)	ΔG (kcal/mol)
O=COCCC(=O)O + CO ⇌ COC(=O)CCOC=O + O	esterification with methanol	-5.1	-3.7
O=COCCC(=O)O ⇌ CCOC=O + O=C=O	loss of carbon dioxide	-8.0	-18.6
O=COCCC(=O)O + ClCl ⇌ O=COCC(Cl)C(=O)O + Cl	chlorination of a saturated carbon	-24.2	-23.4
O=COCCC(=O)O + CN ⇌ CNC(=O)CCOC=O + O	condensation of the acid with methylamine	-6.7	-6.1
COC=CC(C)=O + O ⇌ COCC(O)C(C)=O	addition of water to the C=C bond	-4.2	6.5
COC=CC(C)=O + Cl ⇌ COC(Cl)CC(C)=O	addition of hydrogen chloride to the C=C bond	-12.3	-2.2
COC=CC(C)=O + O ⇌ COC=CC(C)(O)O	hydration of the carbonyl group	-1.1	10.6
COC=CC(C)=O + C ⇌ CC=COC + CC=O	exchange of groups with methane	13.0	10.8
CC(=O)c1nnnn1C + O ⇌ Cn1nnnc1C(C)(O)O	hydration of the carbonyl group	-3.9	8.1
CC(=O)c1nnnn1C + C#N ⇌ Cn1nnnc1C(C)(O)C#N	addition of hydrogen cyanide to the carbonyl group	-6.3	5.4
CC(=O)c1nnnn1C + NO ⇌ CC(=NO)c1nnnn1C + O	oxime formation	-12.0	-10.1
CC(=O)c1nnnn1C + [H][H] ⇌ CC(O)c1nnnn1C	hydrogenation of the C=O bond	-13.7	-5.0
C=CCC=CCC1CC1 + [H][H] ⇌ C=CCC=CCCCC	opening of the three-membered ring with hydrogen	-36.1	-27.7
C=CCC=CCC1CC1 + O ⇌ C=CCC(O)CCC1CC1	addition of water to the C=C bond	-10.8	1.2
C=CCC=CCC1CC1 + BrBr ⇌ C=CCC(Br)C(Br)CC1CC1	addition of bromine to the C=C bond	-30.1	-17.9
C=CCC=CCC1CC1 + C ⇌ C=CC + CC=CCC1CC1	exchange of groups with methane	2.1	0.0
O=Cc1ccc(S)cn1 + ClCl ⇌ O=Cc1cc(Cl)c(S)cn1 + Cl	chlorination of the aromatic ring	-28.6	-28.0
O=Cc1ccc(S)cn1 + ClCl ⇌ O=Cc1ccc(S)c(Cl)n1 + Cl	chlorination of the aromatic ring	-30.3	-29.6
O=Cc1ccc(S)cn1 + [H][H] ⇌ OCc1ccc(S)cn1	hydrogenation of the C=O bond	-16.8	-8.5
C1COC2CSNC2C1 + ClCl ⇌ ClC12CCCOC1CSN2 + Cl	chlorination of a saturated carbon	-31.8	-31.0
C1COC2CSNC2C1 + ClCl ⇌ ClC1CCOC2CSNC12 + Cl	chlorination of a saturated carbon	-26.3	-26.0